# Heats of reaction (computed, isolated molecules, 298.15 K, machine-learned potential, ±3 kJ/mol)

reaction	reaction enthalpy (kJ/mol)	ΔG (kJ/mol)
CC(C)(C)C1CCC(O)CC1Cl + Cl (hydrogen chloride) = CC(C)(C)C1CCC(O)CC1 + ClCl (chlorine)	126.8	121.7
CC(C)(C)C1CCC(=O)CC1 + [H][H] (hydrogen) = CC(C)(C)C1CCC(O)CC1	-62.2	-24.5
CC(C)(C)C1CC=CCC1 + O (water) = CC(C)(C)C1CCC(O)CC1	-42.3	5.1
CC(C)C (isobutane) + CC1CCC(O)CC1 = CC(C)(C)C1CCC(O)CC1 + C (methane)	-7.4	1.1
CC(C)(CCl)C1CCC(O)CC1 + Cl (hydrogen chloride) = CC(C)(C)C1CCC(O)CC1 + ClCl (chlorine)	117.5	115.2